**Conformers (computed, isolated molecules, atoms numbered as in the SMILES, hydrogens last, machine-learned potential, ±0.4 kJ/mol)**

CC(=O)OC(CC(N)=O)OC(C)=O:

conformer	shape	ΔE (kJ/mol)
1	C1-C2-O4-C5 -178°; C2-O4-C5-C6 161°; O4-C5-C6-C7 -99°; C5-C6-C7-N8 -67°; C6-C7-N8-H20 176°; hydrogen bond N8-H···O13 2.19 Å	0.0
2	C1-C2-O4-C5 175°; C2-O4-C5-C6 -159°; O4-C5-C6-C7 67°; C5-C6-C7-N8 -159°; C6-C7-N8-H20 -172°	2.8
3	C1-C2-O4-C5 172°; C2-O4-C5-C6 95°; O4-C5-C6-C7 67°; C5-C6-C7-N8 -48°; C6-C7-N8-H20 17°	3.1
4	C1-C2-O4-C5 172°; C2-O4-C5-C6 99°; O4-C5-C6-C7 -179°; C5-C6-C7-N8 -83°; C6-C7-N8-H20 19°	7.0
5	C1-C2-O4-C5 177°; C2-O4-C5-C6 162°; O4-C5-C6-C7 79°; C5-C6-C7-N8 97°; C6-C7-N8-H20 2°	8.7

CC(=O)Oc1nc2ccc(C(C)=O)cc2[nH]1:

conformer	shape	ΔE (kJ/mol)
1	C1-C2-O4-C5 180°; C2-O4-C5-N6 -179°; C9-C10-C11-C12 0°; hydrogen bond N16-H···O3 2.02 Å	0.0
2	C1-C2-O4-C5 180°; C2-O4-C5-N6 179°; C9-C10-C11-C12 -180°; hydrogen bond N16-H···O3 2.02 Å	2.5

COc1c(N(C)CCCO)ncnc1[N+](=O)[O-]:

conformer	shape	ΔE (kJ/mol)
1	C1-O2-C3-C4 -91°; C3-C4-N5-C6 -4°; C4-N5-C7-C8 -101°; N5-C7-C8-C9 65°; C7-C8-C9-O10 59°; hydrogen bond O10-H···N11 2.02 Å	0.0
2	C1-O2-C3-C4 85°; C3-C4-N5-C6 177°; C4-N5-C7-C8 61°; N5-C7-C8-C9 -166°; C7-C8-C9-O10 58°	5.7
3	C1-O2-C3-C4 80°; C3-C4-N5-C6 22°; C4-N5-C7-C8 79°; N5-C7-C8-C9 56°; C7-C8-C9-O10 55°	8.5
4	C1-O2-C3-C4 -80°; C3-C4-N5-C6 -22°; C4-N5-C7-C8 83°; N5-C7-C8-C9 173°; C7-C8-C9-O10 -62°	10.7
5	C1-O2-C3-C4 87°; C3-C4-N5-C6 50°; C4-N5-C7-C8 76°; N5-C7-C8-C9 67°; C7-C8-C9-O10 -65°	14.5